Conformers, calculated (isolated molecules, atoms numbered as in the SMILES, hydrogens last, from a machine-learned potential, ±0.4 kJ/mol)

**OCC/C=C\C=N/CF**

| conformer | shape | relative energy (kJ/mol) |
| --- | --- | --- |
| 1 | H10-O1-C2-C3 60°; O1-C2-C3-C4 -65°; C2-C3-C4-C5 99°; C4-C5-C6-N7 -180°; C6-N7-C8-F9 -1° | 0.0 |
| 2 | H10-O1-C2-C3 -62°; O1-C2-C3-C4 66°; C2-C3-C4-C5 -100°; C4-C5-C6-N7 -177°; C6-N7-C8-F9 179° | 3.1 |
| 3 | H10-O1-C2-C3 177°; O1-C2-C3-C4 -61°; C2-C3-C4-C5 -118°; C4-C5-C6-N7 -180°; C6-N7-C8-F9 -179° | 5.2 |

**OCC/C=C\C=N\CF**

| conformer | shape | relative energy (kJ/mol) |
| --- | --- | --- |
| 1 | H10-O1-C2-C3 60°; O1-C2-C3-C4 -65°; C2-C3-C4-C5 98°; C4-C5-C6-N7 -179°; C6-N7-C8-F9 1° | 0.0 |
| 2 | H10-O1-C2-C3 -23°; O1-C2-C3-C4 -60°; C2-C3-C4-C5 99°; C4-C5-C6-N7 -33°; C6-N7-C8-F9 -2°; hydrogen bond O1-H···N7 1.96 Å | 0.4 |
| 3 | H10-O1-C2-C3 177°; O1-C2-C3-C4 -62°; C2-C3-C4-C5 -120°; C4-C5-C6-N7 -180°; C6-N7-C8-F9 0° | 4.2 |
| 4 | H10-O1-C2-C3 68°; O1-C2-C3-C4 173°; C2-C3-C4-C5 106°; C4-C5-C6-N7 -179°; C6-N7-C8-F9 0° | 5.4 |
| 5 | H10-O1-C2-C3 69°; O1-C2-C3-C4 61°; C2-C3-C4-C5 131°; C4-C5-C6-N7 -180°; C6-N7-C8-F9 0° | 5.8 |

**OCC/C=C/C=N\[SiH3]**

| conformer | shape | relative energy (kJ/mol) |
| --- | --- | --- |
| 1 | H9-O1-C2-C3 56°; O1-C2-C3-C4 -66°; C2-C3-C4-C5 106°; C4-C5-C6-N7 179° | 0.0 |
| 2 | H9-O1-C2-C3 -176°; O1-C2-C3-C4 63°; C2-C3-C4-C5 121°; C4-C5-C6-N7 179° | 4.3 |
| 3 | H9-O1-C2-C3 179°; O1-C2-C3-C4 -64°; C2-C3-C4-C5 124°; C4-C5-C6-N7 -178° | 4.4 |
| 4 | H9-O1-C2-C3 67°; O1-C2-C3-C4 175°; C2-C3-C4-C5 117°; C4-C5-C6-N7 -180° | 7.2 |
| 5 | H9-O1-C2-C3 80°; O1-C2-C3-C4 -63°; C2-C3-C4-C5 -113°; C4-C5-C6-N7 -179° | 7.3 |

**OCC/C=C\C=N/[SiH3]**

| conformer | shape | relative energy (kJ/mol) |
| --- | --- | --- |
| 1 | H9-O1-C2-C3 60°; O1-C2-C3-C4 -66°; C2-C3-C4-C5 100°; C4-C5-C6-N7 179° | 0.0 |
| 2 | H9-O1-C2-C3 177°; O1-C2-C3-C4 -63°; C2-C3-C4-C5 -127°; C4-C5-C6-N7 -179° | 0.8 |
| 3 | H9-O1-C2-C3 177°; O1-C2-C3-C4 -68°; C2-C3-C4-C5 101°; C4-C5-C6-N7 177° | 4.6 |
| 4 | H9-O1-C2-C3 -72°; O1-C2-C3-C4 -60°; C2-C3-C4-C5 -129°; C4-C5-C6-N7 178° | 4.8 |

**OCC/C=C\C=N\[SiH3]**

| conformer | shape | relative energy (kJ/mol) |
| --- | --- | --- |
| 1 | H9-O1-C2-C3 -26°; O1-C2-C3-C4 -59°; C2-C3-C4-C5 97°; C4-C5-C6-N7 -30°; hydrogen bond O1-H···N7 1.96 Å | 0.0 |
| 2 | H9-O1-C2-C3 174°; O1-C2-C3-C4 -69°; C2-C3-C4-C5 96°; C4-C5-C6-N7 179° | 8.0 |
| 3 | H9-O1-C2-C3 73°; O1-C2-C3-C4 -61°; C2-C3-C4-C5 -95°; C4-C5-C6-N7 179° | 9.2 |

**OCC/C=C/C=N/c1ccc(C(F)(F)F)cc1**

| conformer | shape | relative energy (kJ/mol) |
| --- | --- | --- |
| 1 | H18-O1-C2-C3 55°; O1-C2-C3-C4 -66°; C2-C3-C4-C5 107°; C4-C5-C6-N7 180°; C6-N7-C8-C9 136° | 0.0 |
| 2 | H18-O1-C2-C3 -62°; O1-C2-C3-C4 -58°; C2-C3-C4-C5 124°; C4-C5-C6-N7 -180°; C6-N7-C8-C9 -136° | 4.4 |
| 3 | H18-O1-C2-C3 -178°; O1-C2-C3-C4 62°; C2-C3-C4-C5 121°; C4-C5-C6-N7 179°; C6-N7-C8-C9 -89° | 6.2 |
| 4 | H18-O1-C2-C3 178°; O1-C2-C3-C4 176°; C2-C3-C4-C5 116°; C4-C5-C6-N7 -180°; C6-N7-C8-C9 91° | 8.7 |
| 5 | H18-O1-C2-C3 -57°; O1-C2-C3-C4 67°; C2-C3-C4-C5 13°; C4-C5-C6-N7 179°; C6-N7-C8-C9 93° | 9.4 |